Computed reaction thermochemistry (gas phase, 298.15 K, ±0.02 eV)

reaction: type | heat of reaction (eV) | ΔG (eV)
- FC(F)C=CCS + Br = FC(F)CC(Br)CS: addition of hydrogen bromide to the C=C bond | -0.810 | -0.316
- FC(F)C=CCS + C = C=CC(F)F + CCS: exchange of groups with methane | 0.225 | 0.143
- FC(F)C=CCS + Cl = FC(F)CC(Cl)CS: addition of hydrogen chloride to the C=C bond | -0.731 | -0.241
- FC(F)C=CCS + BrBr = FC(F)C(Br)C(Br)CS: addition of bromine to the C=C bond | -1.117 | -0.592
- FC=CCC(F)(F)F + Cl = FCC(Cl)CC(F)(F)F: addition of hydrogen chloride to the C=C bond | -0.542 | -0.063
- FC=CCC(F)(F)F + C = CC(F)(F)F + CC=CF: exchange of groups with methane | 0.014 | -0.052
- FC=CCC(F)(F)F + O = OC(F)CCC(F)(F)F: addition of water to the C=C bond | -0.879 | -0.382
- FC=CCC(F)(F)F + C=CC=C = FC1CC=CCC1CC(F)(F)F: Diels-Alder reaction with 1,3-butadiene | -1.852 | -1.193